Bond dissociation enthalpy by substituent (calculated, isolated molecules, 298.15 K, ±2 kJ/mol)

substituent,molecule,product,bond dissociation enthalpy (kJ/mol)
4-cyanophenyl,C=CC(OC(=O)CCC#N)c1ccc(C#N)cc1,C=C[CH]c1ccc(C#N)cc1 + N#CCCC([O])=O,286
H,C=CCOC(=O)CCC#N,[CH2]C=C + N#CCCC([O])=O,318
cyclobutyl,C=CC(OC(=O)CCC#N)C1CCC1,C=C[CH]C1CCC1 + N#CCCC([O])=O,327
methoxymethyl,C=CC(COC)OC(=O)CCC#N,C=C[CH]COC + N#CCCC([O])=O,327
ethyl,C=CC(CC)OC(=O)CCC#N,C=C[CH]CC + N#CCCC([O])=O,330
hydroxy,C=CC(O)OC(=O)CCC#N,C=C[CH]O + N#CCCC([O])=O,331

substituent,molecule,product,bond dissociation enthalpy (kJ/mol)
bromo,CC(CBr)CCN,C[C](CBr)CCN + [H],391
carbamoyl,CC(CCN)CC(N)=O,C[C](CCN)CC(N)=O + [H],394
hydroxymethyl,CC(CCN)CCO,C[C](CCN)CCO + [H],394
tert-butyl,CC(CCN)CC(C)(C)C,C[C](CCN)CC(C)(C)C + [H],397
methylsulfonyl,CC(CCN)CS(C)(=O)=O,C[C](CCN)CS(C)(=O)=O + [H],397
carboxy,CC(CCN)CC(=O)O,C[C](CCN)CC(=O)O + [H],398
aminomethyl,CC(CCN)CCN,C[C](CCN)CCN + [H],398
chloro,CC(CCl)CCN,C[C](CCl)CCN + [H],398
mercapto,CC(CS)CCN,C[C](CS)CCN + [H],398
hydroxy,CC(CO)CCN,C[C](CO)CCN + [H],399
methylthio,CSCC(C)CCN,CSC[C](C)CCN + [H],399
dimethylamino,CC(CCN)CN(C)C,C[C](CCN)CN(C)C + [H],400
acetoxy,CC(=O)OCC(C)CCN,C[C](CCN)COC(C)=O + [H],401
isopropyl,CC(C)CC(C)CCN,C[C](CCN)CC(C)C + [H],401
benzyl,CC(CCN)CCc1ccccc1,C[C](CCN)CCc1ccccc1 + [H],401
methoxy,COCC(C)CCN,COC[C](C)CCN + [H],402
trifluoromethyl,CC(CCN)CC(F)(F)F,C[C](CCN)CC(F)(F)F + [H],402
methyl,CCC(C)CCN,CC[C](C)CCN + [H],403
acetyl,CC(=O)CC(C)CCN,C[C](CCN)CC(C)=O + [H],403
cyclopropyl,CC(CCN)CC1CC1,C[C](CCN)CC1CC1 + [H],403
fluoro,CC(CF)CCN,C[C](CF)CCN + [H],403
H,CC(C)CCN,C[C](C)CCN + [H],404
nitro,CC(CCN)C[N+](=O)[O-],C[C](CCN)C[N+](=O)[O-] + [H],404
methoxycarbonyl,COC(=O)CC(C)CCN,COC(=O)C[C](C)CCN + [H],404
ethyl,CCCC(C)CCN,CCC[C](C)CCN + [H],404
phenyl,CC(CCN)Cc1ccccc1,C[C](CCN)Cc1ccccc1 + [H],404
vinyl,C=CCC(C)CCN,C=CC[C](C)CCN + [H],405
amino,CC(CN)CCN,C[C](CN)CCN + [H],407
formyl,CC(CC=O)CCN,C[C](CC=O)CCN + [H],408
cyano,CC(CC#N)CCN,C[C](CC#N)CCN + [H],408
ethynyl,C#CCC(C)CCN,C#CC[C](C)CCN + [H],409
acetamido,CC(=O)NCC(C)CCN,C[C](CCN)CNC(C)=O + [H],414

substituent,molecule,product,bond dissociation enthalpy (kJ/mol)
dimethylphosphoryl,C#CCCCCP(C)(C)=O,C#CCC[CH]CP(C)(C)=O + [H],405
bromo,C#CCCCCBr,C#CCC[CH]CBr + [H],405
hydroxymethyl,C#CCCCCCO,C#CCC[CH]CCO + [H],406
methylthio,C#CCCCCSC,C#CCC[CH]CSC + [H],409
mercapto,C#CCCCCS,C#CCC[CH]CS + [H],410
tert-butyl,C#CCCCCC(C)(C)C,C#CCC[CH]CC(C)(C)C + [H],410
benzyl,C#CCCCCCc1ccccc1,C#CCC[CH]CCc1ccccc1 + [H],412
acetamido,C#CCCCCNC(C)=O,C#CCC[CH]CNC(C)=O + [H],412
dimethylamino,C#CCCCCN(C)C,C#CCC[CH]CN(C)C + [H],412
methylsulfonyl,C#CCCCCS(C)(=O)=O,C#CCC[CH]CS(C)(=O)=O + [H],412
isopropyl,C#CCCCCC(C)C,C#CCC[CH]CC(C)C + [H],413
chloro,C#CCCCCCl,C#CCC[CH]CCl + [H],413
H,C#CCCCC,C#CCC[CH]C + [H],413
aminomethyl,C#CCCCCCN,C#CCC[CH]CCN + [H],414
methyl,C#CCCCCC,C#CCC[CH]CC + [H],415
cyclopropyl,C#CCCCCC1CC1,C#CCC[CH]CC1CC1 + [H],415
ethyl,C#CCCCCCC,C#CCC[CH]CCC + [H],415
acetyl,C#CCCCCC(C)=O,C#CCC[CH]CC(C)=O + [H],415
amino,C#CCCCCN,C#CCC[CH]CN + [H],416
phenyl,C#CCCCCc1ccccc1,C#CCC[CH]Cc1ccccc1 + [H],416
carbamoyl,C#CCCCCC(N)=O,C#CCC[CH]CC(N)=O + [H],416
acetoxy,C#CCCCCOC(C)=O,C#CCC[CH]COC(C)=O + [H],416
vinyl,C#CCCCCC=C,C#CCC[CH]CC=C + [H],417
azido,C#CCCCCN=[N+]=[N-],C#CCC[CH]CN=[N+]=[N-] + [H],417
formyl,C#CCCCCC=O,C#CCC[CH]CC=O + [H],418
trifluoromethyl,C#CCCCCC(F)(F)F,C#CCC[CH]CC(F)(F)F + [H],418
hydroxy,C#CCCCCO,C#CCC[CH]CO + [H],418
methoxycarbonyl,C#CCCCCC(=O)OC,C#CCC[CH]CC(=O)OC + [H],419
ethynyl,C#CCCCCC#C,C#CC[CH]CCC#C + [H],419
nitro,C#CCCCC[N+](=O)[O-],C#CCC[CH]C[N+](=O)[O-] + [H],420
methoxy,C#CCCCCOC,C#CCC[CH]COC + [H],420
fluoro,C#CCCCCF,C#CCC[CH]CF + [H],420
cyano,C#CCCCCC#N,C#CCC[CH]CC#N + [H],421
carboxy,C#CCCCCC(=O)O,C#CCC[CH]CC(=O)O + [H],421